## Bond dissociation enthalpy by substituent, calculated (isolated molecules, 298.15 K, ±0.02 eV)

| substituent | molecule | product | bond dissociation enthalpy (eV) |
| --- | --- | --- | --- |
| hydroxy | OCC(O)CO | OC[CH]CO + [OH] | 4.296 |
| H | CC(O)CO | C[CH]CO + [OH] | 4.224 |
| carboxy | O=C(O)CC(O)CO | O=C(O)C[CH]CO + [OH] | 4.251 |
| aminomethyl | NCCC(O)CO | NCC[CH]CO + [OH] | 4.271 |
| methoxy | COCC(O)CO | COC[CH]CO + [OH] | 4.271 |
| methyl | CCC(O)CO | CC[CH]CO + [OH] | 4.240 |
| methoxycarbonyl | COC(=O)CC(O)CO | COC(=O)C[CH]CO + [OH] | 4.269 |
| amino | NCC(O)CO | NC[CH]CO + [OH] | 4.303 |
| acetamido | CC(=O)NCC(O)CO | CC(=O)NC[CH]CO + [OH] | 4.290 |
| tert-butyl | CC(C)(C)CC(O)CO | CC(C)(C)C[CH]CO + [OH] | 4.149 |
| acetoxy | CC(=O)OCC(O)CO | CC(=O)OC[CH]CO + [OH] | 4.247 |
| fluoro | OCC(O)CF | OC[CH]CF + [OH] | 4.260 |
| bromo | OCC(O)CBr | OC[CH]CBr + [OH] | 4.091 |
| cyclopropyl | OCC(O)CC1CC1 | OC[CH]CC1CC1 + [OH] | 4.249 |
| phenyl | OCC(O)Cc1ccccc1 | OC[CH]Cc1ccccc1 + [OH] | 4.270 |
| trifluoromethyl | OCC(O)CC(F)(F)F | OC[CH]CC(F)(F)F + [OH] | 4.211 |
| diazomethyl | [N-]=[N+]=CCC(O)CO | [N-]=[N+]=CC[CH]CO + [OH] | 4.268 |
| hydroxymethyl | OCCC(O)CO | OC[CH]CCO + [OH] | 4.215 |
| nitro | O=[N+]([O-])CC(O)CO | O=[N+]([O-])C[CH]CO + [OH] | 4.198 |
| chloro | OCC(O)CCl | OC[CH]CCl + [OH] | 4.226 |
| dimethylamino | CN(C)CC(O)CO | CN(C)C[CH]CO + [OH] | 4.230 |
| isopropyl | CC(C)CC(O)CO | CC(C)C[CH]CO + [OH] | 4.224 |
| cyano | N#CCC(O)CO | N#CC[CH]CO + [OH] | 4.281 |
| carbamoyl | NC(=O)CC(O)CO | NC(=O)C[CH]CO + [OH] | 4.260 |
| mercapto | OCC(O)CS | OC[CH]CS + [OH] | 4.212 |
| methylperoxy | COOCC(O)CO | COOC[CH]CO + [OH] | 4.241 |
| vinyl | C=CCC(O)CO | C=CC[CH]CO + [OH] | 4.275 |
| benzyl | OCC(O)CCc1ccccc1 | OC[CH]CCc1ccccc1 + [OH] | 4.268 |
| methylthio | CSCC(O)CO | CSC[CH]CO + [OH] | 4.194 |
| ethyl | CCCC(O)CO | CCC[CH]CO + [OH] | 4.234 |
| methylsulfonyl | CS(=O)(=O)CC(O)CO | CS(=O)(=O)C[CH]CO + [OH] | 4.124 |
| ethynyl | C#CCC(O)CO | C#CC[CH]CO + [OH] | 4.291 |
| acetyl | CC(=O)CC(O)CO | CC(=O)C[CH]CO + [OH] | 4.263 |
| formyl | O=CCC(O)CO | O=CC[CH]CO + [OH] | 4.231 |

| substituent | molecule | product | bond dissociation enthalpy (eV) |
| --- | --- | --- | --- |
| mercapto | Sc1cc2cccc(-c3ccccc3)c2[nH]1 | Sc1cc2cc[c]c(-c3ccccc3)c2[nH]1 + [H] | 4.908 |
| vinyl | C=Cc1cc2cccc(-c3ccccc3)c2[nH]1 | C=Cc1cc2cc[c]c(-c3ccccc3)c2[nH]1 + [H] | 4.907 |
| carbamoyl | NC(=O)c1cc2cccc(-c3ccccc3)c2[nH]1 | NC(=O)c1cc2cc[c]c(-c3ccccc3)c2[nH]1 + [H] | 4.907 |
| ethynyl | C#Cc1cc2cccc(-c3ccccc3)c2[nH]1 | C#Cc1cc2cc[c]c(-c3ccccc3)c2[nH]1 + [H] | 4.910 |
| nitro | O=[N+]([O-])c1cc2cccc(-c3ccccc3)c2[nH]1 | O=[N+]([O-])c1cc2cc[c]c(-c3ccccc3)c2[nH]1 + [H] | 4.915 |
| isopropyl | CC(C)c1cc2cccc(-c3ccccc3)c2[nH]1 | CC(C)c1cc2cc[c]c(-c3ccccc3)c2[nH]1 + [H] | 4.906 |
| chloro | Clc1cc2cccc(-c3ccccc3)c2[nH]1 | Clc1cc2cc[c]c(-c3ccccc3)c2[nH]1 + [H] | 4.914 |
| dimethylamino | CN(C)c1cc2cccc(-c3ccccc3)c2[nH]1 | CN(C)c1cc2cc[c]c(-c3ccccc3)c2[nH]1 + [H] | 4.910 |
| cyclopropyl | c1ccc(-c2cccc3cc(C4CC4)[nH]c23)cc1 | [c]1ccc2cc(C3CC3)[nH]c2c1-c1ccccc1 + [H] | 4.905 |
| ethyl | CCc1cc2cccc(-c3ccccc3)c2[nH]1 | CCc1cc2cc[c]c(-c3ccccc3)c2[nH]1 + [H] | 4.906 |
| bromo | Brc1cc2cccc(-c3ccccc3)c2[nH]1 | Brc1cc2cc[c]c(-c3ccccc3)c2[nH]1 + [H] | 4.913 |
| amino | Nc1cc2cccc(-c3ccccc3)c2[nH]1 | Nc1cc2cc[c]c(-c3ccccc3)c2[nH]1 + [H] | 4.910 |
| hydroxymethyl | OCc1cc2cccc(-c3ccccc3)c2[nH]1 | OCc1cc2cc[c]c(-c3ccccc3)c2[nH]1 + [H] | 4.907 |
| aminomethyl | NCc1cc2cccc(-c3ccccc3)c2[nH]1 | NCc1cc2cc[c]c(-c3ccccc3)c2[nH]1 + [H] | 4.903 |
| cyano | N#Cc1cc2cccc(-c3ccccc3)c2[nH]1 | N#Cc1cc2cc[c]c(-c3ccccc3)c2[nH]1 + [H] | 4.915 |
| methoxy | COc1cc2cccc(-c3ccccc3)c2[nH]1 | COc1cc2cc[c]c(-c3ccccc3)c2[nH]1 + [H] | 4.912 |
| hydroxy | Oc1cc2cccc(-c3ccccc3)c2[nH]1 | Oc1cc2cc[c]c(-c3ccccc3)c2[nH]1 + [H] | 4.914 |
| acetyl | CC(=O)c1cc2cccc(-c3ccccc3)c2[nH]1 | CC(=O)c1cc2cc[c]c(-c3ccccc3)c2[nH]1 + [H] | 4.905 |
| H | c1ccc(-c2cccc3cc[nH]c23)cc1 | [c]1ccc2cc[nH]c2c1-c1ccccc1 + [H] | 4.908 |
| methyl | Cc1cc2cccc(-c3ccccc3)c2[nH]1 | Cc1cc2cc[c]c(-c3ccccc3)c2[nH]1 + [H] | 4.908 |
| methylthio | CSc1cc2cccc(-c3ccccc3)c2[nH]1 | CSc1cc2cc[c]c(-c3ccccc3)c2[nH]1 + [H] | 4.907 |
| fluoro | Fc1cc2cccc(-c3ccccc3)c2[nH]1 | Fc1cc2cc[c]c(-c3ccccc3)c2[nH]1 + [H] | 4.916 |
| carboxy | O=C(O)c1cc2cccc(-c3ccccc3)c2[nH]1 | O=C(O)c1cc2cc[c]c(-c3ccccc3)c2[nH]1 + [H] | 4.908 |
| formyl | O=Cc1cc2cccc(-c3ccccc3)c2[nH]1 | O=Cc1cc2cc[c]c(-c3ccccc3)c2[nH]1 + [H] | 4.907 |

| substituent | molecule | product | bond dissociation enthalpy (eV) |
| --- | --- | --- | --- |
| acetamido | C=CC=C=CCNC(C)=O | C=CC=C=[C]CNC(C)=O + [H] | 3.615 |
| isopropenyl | C=CC=C=CCC(=C)C | C=CC=C=[C]CC(=C)C + [H] | 3.544 |
| aminomethyl | C=CC=C=CCCN | C=CC=C=[C]CCN + [H] | 3.485 |
| H | C=CC=C=CC | C=CC=C=[C]C + [H] | 3.506 |
| 4-nitrophenyl | C=CC=C=CCc1ccc([N+](=O)[O-])cc1 | C=CC=C=[C]Cc1ccc([N+](=O)[O-])cc1 + [H] | 3.568 |
| tert-butyl | C=CC=C=CCC(C)(C)C | C=CC=C=[C]CC(C)(C)C + [H] | 3.480 |
| fluoro | C=CC=C=CCF | C=CC=C=[C]CF + [H] | 3.642 |